## Vibrations, computed (isolated molecules, harmonic)

### C#C[C@H]1N[C@@H]1[C@H]1CO1, C6H7NO

Harmonic vibrations (cm^-1): 70, 120, 136, 237, 289, 372, 480, 505, 547, 630, 674, 828, 846, 877, 884, 933, 1010, 1035, 1058, 1102, 1136, 1160, 1172, 1197, 1250, 1265, 1285, 1325, 1401, 1505, 1544, 2178, 3113, 3141, 3163, 3171, 3210, 3464, 3523
Zero-point energy: 3.213 eV
Entropy at 298.15 K (vibrations below 60 cm^-1 counted as 60): 363.6 J/(mol K)
Rotational constants (GHz): 5.690, 1.094, 0.996

### C#C[C@H]1N[C@@H]1[C@@H]1CO1, C6H7NO

Harmonic vibrations (cm^-1): 84, 123, 166, 230, 261, 412, 489, 536, 630, 637, 666, 773, 847, 888, 895, 925, 983, 1044, 1085, 1107, 1132, 1159, 1173, 1187, 1237, 1270, 1300, 1352, 1433, 1478, 1534, 2183, 3118, 3143, 3161, 3166, 3218, 3465, 3473
Zero-point energy: 3.221 eV
Entropy at 298.15 K (vibrations below 60 cm^-1 counted as 60): 358.2 J/(mol K)
Rotational constants (GHz): 7.805, 1.078, 1.063

### C#C[C@H]1N[C@H]1C=C, C6H7N

Harmonic vibrations (cm^-1): 84, 139, 198, 290, 316, 421, 529, 571, 636, 666, 721, 793, 844, 922, 934, 963, 975, 1018, 1052, 1147, 1200, 1232, 1265, 1313, 1377, 1423, 1487, 1696, 2182, 3145, 3148, 3161, 3184, 3244, 3465, 3522
Zero-point energy: 3.054 eV
Entropy at 298.15 K (vibrations below 60 cm^-1 counted as 60): 347.1 J/(mol K)
Rotational constants (GHz): 4.475, 1.965, 1.494

### C#C[C@H]1N[C@@H]1C=C, C6H7N

Harmonic vibrations (cm^-1): 90, 143, 164, 283, 310, 446, 496, 541, 626, 666, 673, 832, 871, 910, 935, 1010, 1014, 1040, 1063, 1137, 1193, 1256, 1266, 1310, 1345, 1415, 1490, 1696, 2176, 3149, 3156, 3170, 3172, 3244, 3465, 3515
Zero-point energy: 3.054 eV
Entropy at 298.15 K (vibrations below 60 cm^-1 counted as 60): 348.1 J/(mol K)
Rotational constants (GHz): 7.322, 1.431, 1.291

### C#C[C@H]1N[C@@H]1CF, C5H6FN

Harmonic vibrations (cm^-1): 89, 124, 164, 257, 357, 465, 508, 543, 632, 676, 814, 854, 942, 1006, 1035, 1073, 1088, 1138, 1193, 1226, 1267, 1293, 1356, 1399, 1492, 1521, 2180, 3065, 3122, 3169, 3174, 3463, 3524
Zero-point energy: 2.741 eV
Entropy at 298.15 K (vibrations below 60 cm^-1 counted as 60): 348.2 J/(mol K)
Rotational constants (GHz): 5.883, 1.488, 1.269

### C#C[C@H]1N[C@H]1CN, C5H8N2

Harmonic vibrations (cm^-1): 79, 163, 185, 244, 288, 366, 452, 543, 595, 626, 666, 787, 815, 854, 918, 983, 1010, 1071, 1087, 1161, 1175, 1218, 1230, 1283, 1335, 1383, 1412, 1463, 1511, 1662, 2171, 2992, 3078, 3168, 3180, 3461, 3489, 3503, 3592
Zero-point energy: 3.422 eV
Entropy at 298.15 K (vibrations below 60 cm^-1 counted as 60): 352.0 J/(mol K)
Rotational constants (GHz): 3.475, 2.434, 1.637